## Heats of reaction, computed (isolated molecules, 298.15 K, from a machine-learned potential, ±2 kJ/mol)

| reaction | reaction enthalpy (kJ/mol) | ΔG (kJ/mol) |
| --- | --- | --- |
| C#CCC(=C)C1CO1 + hydrogen chloride (Cl) -> C#CCC(C)(Cl)C1CO1 | -70 | -23 |
| C#CCC(=C)C1CO1 + chlorine (ClCl) -> C#CCC(=C)C1(Cl)CO1 + hydrogen chloride (Cl) | -130 | -125 |
| C#CCC(=C)C1CO1 + hydrogen bromide (Br) -> C#CCC(C)(Br)C1CO1 | -77 | -30 |
| C#CCC(=C)C1CO1 + bromine (BrBr) -> C#CCC(Br)(CBr)C1CO1 | -114 | -64 |
| C#CCC(=C)C1CO1 + water (O) -> C#CCC(CO)C1CO1 | -36 | 13 |
| C#CCC(=C)C1CO1 + water (O) -> C#CCC(C)(O)C1CO1 | -69 | -18 |
| C#CCC(=C)C1CO1 + methane (C) -> propyne (C#CC) + isopropenyloxirane (C=C(C)C1CO1) | 3 | -1 |
| C#CCC(=C)C1CO1 + hydrogen ([H][H]) -> C#CCC(C)C1CO1 | -128 | -90 |